Computed bonds broken and formed (isolated molecules, 298.15 K, bond dissociation enthalpies in kJ/mol, from a machine-learned potential, ±2 kJ/mol)

CCC=CC(=O)N=[N+]=[N-] + chlorine, ClCl -> [N-]=[N+]=NC(=O)C=CCCl + chloromethane, CCl; broken C-C in CCC=CC(=O)N=[N+]=[N-] 306.2, Cl-Cl in chlorine, ClCl 242.0; formed C-Cl in [N-]=[N+]=NC(=O)C=CCCl 276.4, C-Cl in chloromethane, CCl 349.7; ΔH 548.2 - 626.1 = -77.9 kJ/mol